Computed positions (Å), a relaxed molecule. Atoms in the order of the SMILES, hydrogens last

CC(=O)CN(C=O)COC(C)=O

Bonds of each atom but hydrogen, with their lengths:
C1: C2 1.502, H13 1.084, H14 1.092, H15 1.091
C2: C1 1.502, O3 1.207, C4 1.527
O3: C2 1.207
C4: C2 1.527, N5 1.440, H16 1.090, H17 1.092
N5: C4 1.440, C6 1.368, C8 1.425
C6: N5 1.368, O7 1.211, H18 1.095
O7: C6 1.211
C8: N5 1.425, O9 1.429, H19 1.087, H20 1.087
O9: C8 1.429, C10 1.359
C10: O9 1.359, C11 1.493, O12 1.202
C11: C10 1.493, H21 1.089, H22 1.084, H23 1.086
O12: C10 1.202

Angles: C1–C2–O3 123°, C1–C2–C4 115°, O3–C2–C4 122°, C2–C4–N5 113°, C4–N5–C6 116°, C4–N5–C8 121°, C6–N5–C8 122°, N5–C6–O7 123°, N5–C8–O9 112°, C8–O9–C10 115°, O9–C10–C11 111°, O9–C10–O12 123°, C11–C10–O12 126°

atom x y z
C1 0.684 2.695 1.486
C2 0.413 1.420 0.739
O3 0.615 1.293 -0.444
C4 -0.145 0.276 1.583
N5 0.099 -1.020 1.004
C6 1.406 -1.420 0.938
O7 2.309 -0.785 1.437
C8 -0.927 -1.694 0.281
O9 -1.330 -0.978 -0.888
C10 -0.467 -1.074 -1.933
C11 -0.844 -0.133 -3.029
O12 0.468 -1.830 -1.935
H13 0.838 3.512 0.790
H14 1.586 2.548 2.083
H15 -0.130 2.926 2.174
H16 0.298 0.325 2.578
H17 -1.222 0.427 1.679
H18 1.545 -2.368 0.408
H19 -0.572 -2.685 0.011
H20 -1.832 -1.759 0.879
H21 -0.557 0.869 -2.714
H22 -0.312 -0.400 -3.935
H23 -1.918 -0.147 -3.192